Computed electron affinities of radicals (isolated molecules, 298.15 K, machine-learned potential, ±2 kJ/mol)

radical: anion, electron affinity (kJ/mol)
- Cc1ccc(C=CCO[O])cc1: Cc1ccc(C=CCO[O-])cc1, 141.7